Reaction energies, calculated (gas phase, 298.15 K, ±0.017 to 0.04 eV)

| reaction | heat of reaction (eV) | Gibbs energy of reaction (eV) |
| --- | --- | --- |
| CC(C)(C)c1ccncc1C(F)(F)F + O[N+](=O)[O-] (nitric acid) -> CC(C)(C)c1cc([N+](=O)[O-])ncc1C(F)(F)F + O (water) | -1.204 | -1.142 |
| CC(C)(C)c1ccncc1C(F)(F)F + C (methane) -> CC(C)C (isobutane) + Cc1ccncc1C(F)(F)F | -0.203 | -0.334 |
| c1nsc2c1CCCN2 + ClCl (chlorine) -> ClC1CCc2cnsc2N1 + Cl (hydrogen chloride) | -1.482 | -1.454 |
| c1nsc2c1CCCN2 + ClCl (chlorine) -> ClC1CCNc2sncc21 + Cl (hydrogen chloride) | -1.361 | -1.338 |
| CC=C=CO + [H][H] (hydrogen) -> CCC=CO | -1.832 | -1.437 |
| CC=C=CO + Cl (hydrogen chloride) -> CC(Cl)C=CO | -1.276 | -0.774 |